# Bonds broken and formed (calculated, isolated molecules, 298.15 K, bond dissociation enthalpies in kcal/mol, ±0.5 kcal/mol)

C=CC(COC)OC(=O)CCC#N + Br -> C=CBr + COCCOC(=O)CCC#N
Broken: C-C in C=CC(COC)OC(=O)CCC#N 100.1, Br-H in Br 87.2
Formed: C-Br in C=CBr 79.8, C-H in COCCOC(=O)CCC#N 98.4
ΔH = 187.3 - 178.2 = 9.1 kcal/mol

C=CC(Cl)OC(=O)CC + F -> CCC(=O)OF + C=CCCl
Broken: O-C in C=CC(Cl)OC(=O)CC 73.2, F-H in F 136.3
Formed: O-F in CCC(=O)OF 39.4, C-H in C=CCCl 83.9
ΔH = 209.5 - 123.3 = 86.2 kcal/mol

C=CC(Cl)OC(=O)CNC(C)=O + F -> CC(=O)NCF + C=CC(Cl)OC=O
Broken: C-C in C=CC(Cl)OC(=O)CNC(C)=O 88.0, F-H in F 136.3
Formed: C-F in CC(=O)NCF 109.3, C-H in C=CC(Cl)OC=O 99.6
ΔH = 224.3 - 208.9 = 15.4 kcal/mol

C=CC(F)OC(=O)CF + Cl -> C=CC(Cl)OC(=O)CF + F
Broken: C-F in C=CC(F)OC(=O)CF 101.3, Cl-H in Cl 103.0
Formed: C-Cl in C=CC(Cl)OC(=O)CF 67.9, F-H in F 136.3
ΔH = 204.3 - 204.2 = 0.1 kcal/mol

C=CC(F)OC(C)=O + F -> CF + C=CC(F)OC=O
Broken: C-C in C=CC(F)OC(C)=O 94.8, F-H in F 136.3
Formed: C-F in CF 110.3, C-H in C=CC(F)OC=O 98.9
ΔH = 231.1 - 209.2 = 21.9 kcal/mol